## Proton affinities (computed, gas phase, 298.15 K, ±0.6 kcal/mol)

### CS(=O)(=O)N1CCN(Cl)CC1

ion formed: atom; proton affinity (kcal/mol)
CS(=O)(=O)N1CC[NH+](Cl)CC1: N; 210.1

### CC(=O)C(C=O)C=CN(C)C

CC(=O)C(C=O)C=C[NH+](C)C: N; 221.0

### CC(=O)Oc1cnccc1C(C)=O

CC(=O)Oc1c[nH+]ccc1C(C)=O: N; 220.2
CC(=O)Oc1cnccc1C(C)=[OH+]: O; 203.7
CC(=O)c1ccncc1OC(C)=[OH+]: O; 200.0

### N#CCCC(=O)OCc1ccc([N+](=O)[O-])cc1

N#CCCC(=[OH+])OCc1ccc([N+](=O)[O-])cc1: O; 192.7
[NH+]#CCCC(=O)OCc1ccc([N+](=O)[O-])cc1: N; 192.6
N#CCCC(=O)[OH+]Cc1ccc([N+](=O)[O-])cc1: O; 178.0

### C#CCC(C(=O)NCC(=O)O)C(C)C

C#CCC(C(=[OH+])NCC(=O)O)C(C)C: O; 218.6

### CSCNS(=O)(=O)CN(C)C

CSCNS(=O)(=O)C[NH+](C)C: N; 226.0
C[SH+]CNS(=O)(=O)CN(C)C: S; 202.8

### CC(=O)NN1CCN([N+](=O)[O-])CC1

CC(=O)N[NH+]1CCN([N+](=O)[O-])CC1: N; 214.5
CC(=[OH+])NN1CCN([N+](=O)[O-])CC1: O; 213.0
CC(=O)NN1CC[NH+]([N+](=O)[O-])CC1: N; 206.5